Conformers, computed (gas phase, atoms numbered as in the SMILES, hydrogens last, from a machine-learned potential, ±0.4 kJ/mol)

NCc1cnc(O)cn1

conformer  shape                                                    energy above the lowest (kJ/mol)
1          H10-N1-C2-C3 168°; N1-C2-C3-C4 -19°; N5-C6-O7-H15 0°     0.0
2          H10-N1-C2-C3 -57°; N1-C2-C3-C4 -179°; N5-C6-O7-H15 0°    2.9
3          H10-N1-C2-C3 63°; N1-C2-C3-C4 75°; N5-C6-O7-H15 179°     20.8
4          H10-N1-C2-C3 -56°; N1-C2-C3-C4 179°; N5-C6-O7-H15 -180°  20.9

CO[C@@]1(Cc2nnc(Cl)[nH]2)C[C@@]1(B(O)O)C(F)(F)C#N

conformer  shape                                                                                                                               energy above the lowest (kJ/mol)
1          C1-O2-C3-C4 -85°; O2-C3-C4-C5 -78°; C3-C4-C5-N6 -127°; C11-C12-B13-O14 -178°; C12-B13-O14-H29 170°                                  0.0
2          C1-O2-C3-C4 -68°; O2-C3-C4-C5 -45°; C3-C4-C5-N6 114°; C11-C12-B13-O14 34°; C12-B13-O14-H29 6°; hydrogen bond N10-H···O15 2.01 Å     7.2
3          C1-O2-C3-C4 -66°; O2-C3-C4-C5 -45°; C3-C4-C5-N6 121°; C11-C12-B13-O14 15°; C12-B13-O14-H29 -176°; hydrogen bond N10-H···O15 2.20 Å  16.4
4          C1-O2-C3-C4 -67°; O2-C3-C4-C5 -48°; C3-C4-C5-N6 123°; C11-C12-B13-O14 11°; C12-B13-O14-H29 -178°; hydrogen bond N10-H···O15 2.17 Å  24.9
5          C1-O2-C3-C4 54°; O2-C3-C4-C5 -105°; C3-C4-C5-N6 -126°; C11-C12-B13-O14 -1°; C12-B13-O14-H29 -161°                                   25.3

C/N=C/CCO

conformer  shape                                                                                energy above the lowest (kJ/mol)
1          N2-C3-C4-C5 -9°; C3-C4-C5-O6 62°; C4-C5-O6-H15 -63°; hydrogen bond O6-H···N2 2.10 Å  0.0
2          N2-C3-C4-C5 -121°; C3-C4-C5-O6 56°; C4-C5-O6-H15 49°                                 15.4
3          N2-C3-C4-C5 111°; C3-C4-C5-O6 178°; C4-C5-O6-H15 -64°                                19.0
4          N2-C3-C4-C5 0°; C3-C4-C5-O6 180°; C4-C5-O6-H15 -180°                                 22.0

C/N=C\CCO

conformer  shape                                                  energy above the lowest (kJ/mol)
1          N2-C3-C4-C5 101°; C3-C4-C5-O6 -65°; C4-C5-O6-H15 62°   0.0
2          N2-C3-C4-C5 107°; C3-C4-C5-O6 -67°; C4-C5-O6-H15 174°  4.0
3          N2-C3-C4-C5 86°; C3-C4-C5-O6 178°; C4-C5-O6-H15 -178°  4.0
4          N2-C3-C4-C5 -179°; C3-C4-C5-O6 61°; C4-C5-O6-H15 64°   4.2